Bond strengths (calculated, isolated molecules, 298.15 K, some bonds left out, ±2 kJ/mol)

COC(=O)c1cnccc1C(C)=O:

bond	radicals formed	bond dissociation enthalpy (kJ/mol)
C-O	methyl radical ([CH3]) + CC(=O)c1ccncc1C([O])=O	375.0
C-O	methoxy radical (C[O]) + CC(=O)c1ccncc1[C]=O	425.0
C-C	CO[C]=O + CC(=O)c1[c]cncc1	429.5
C-C	COC(=O)c1[c]ccnc1 + acetyl radical (C[C]=O)	389.4
C-C	COC(=O)c1cnccc1[C]=O + methyl radical ([CH3])	335.9
C-H	[CH2]OC(=O)c1cnccc1C(C)=O + hydrogen atom ([H])	416.9
C-H	COC(=O)c1[c]nccc1C(C)=O + hydrogen atom ([H])	451.9
C-H	COC(=O)c1cn[c]cc1C(C)=O + hydrogen atom ([H])	450.6
C-H	COC(=O)c1cnc[c]c1C(C)=O + hydrogen atom ([H])	475.7
C-H	[CH2]C(=O)c1ccncc1C(=O)OC + hydrogen atom ([H])	402.7

COC(=O)c1cnccc1C(N)=O:

bond	radicals formed	bond dissociation enthalpy (kJ/mol)
C-O	methyl radical ([CH3]) + NC(=O)c1ccncc1C([O])=O	375.4
C-O	methoxy radical (C[O]) + NC(=O)c1ccncc1[C]=O	413.9
C-C	CO[C]=O + NC(=O)c1[c]cncc1	430.1
C-C	COC(=O)c1[c]ccnc1 + N[C]=O	406.6
C-N	COC(=O)c1cnccc1[C]=O + amino radical ([NH2])	396.4
C-H	[CH2]OC(=O)c1cnccc1C(N)=O + hydrogen atom ([H])	418.3
C-H	COC(=O)c1[c]nccc1C(N)=O + hydrogen atom ([H])	450.6
C-H	COC(=O)c1cn[c]cc1C(N)=O + hydrogen atom ([H])	453.1
C-H	COC(=O)c1cnc[c]c1C(N)=O + hydrogen atom ([H])	478.1
N-H	COC(=O)c1cnccc1C([NH])=O + hydrogen atom ([H])	474.5

COC(=O)c1cnccc1CO:

bond	radicals formed	bond dissociation enthalpy (kJ/mol)
C-O	methyl radical ([CH3]) + [O]C(=O)c1cnccc1CO	375.0
C-O	methoxy radical (C[O]) + O=[C]c1cnccc1CO	423.8
C-C	CO[C]=O + OCc1[c]cncc1	454.2
C-C	COC(=O)c1[c]ccnc1 + [CH2]O	422.9
C-O	[CH2]c1ccncc1C(=O)OC + hydroxyl radical ([OH])	353.7
C-H	COC(=O)c1[c]nccc1CO + hydrogen atom ([H])	451.3
C-H	COC(=O)c1cn[c]cc1CO + hydrogen atom ([H])	450.4
C-H	COC(=O)c1cnc[c]c1CO + hydrogen atom ([H])	475.6
C-H	COC(=O)c1cnccc1[CH]O + hydrogen atom ([H])	328.1
O-H	COC(=O)c1cnccc1C[O] + hydrogen atom ([H])	444.6